## Conformers, calculated (gas phase, atoms numbered as in the SMILES, hydrogens last, ±0.004 eV)

### Fc1ccc([SiH2]OCc2ccccc2)cc1

conformer: shape | energy above the lowest (eV)
- 1: C4-C5-Si6-O7 76°; C5-Si6-O7-C8 79°; Si6-O7-C8-C9 -58°; O7-C8-C9-C10 118° | 0.000
- 2: C4-C5-Si6-O7 99°; C5-Si6-O7-C8 -77°; Si6-O7-C8-C9 62°; O7-C8-C9-C10 52° | 0.001
- 3: C4-C5-Si6-O7 113°; C5-Si6-O7-C8 -50°; Si6-O7-C8-C9 86°; O7-C8-C9-C10 52° | 0.003
- 4: C4-C5-Si6-O7 82°; C5-Si6-O7-C8 -93°; Si6-O7-C8-C9 62°; O7-C8-C9-C10 -117° | 0.010
- 5: C4-C5-Si6-O7 61°; C5-Si6-O7-C8 48°; Si6-O7-C8-C9 56°; O7-C8-C9-C10 67° | 0.017

### N#CCCO[SiH2]B(O)O

- 1: C2-C3-C4-O5 -61°; C3-C4-O5-Si6 141°; C4-O5-Si6-B7 -67°; O5-Si6-B7-O8 -18°; Si6-B7-O8-H16 1°; hydrogen bond O8-H···N1 2.06 Å | 0.000
- 2: C2-C3-C4-O5 179°; C3-C4-O5-Si6 175°; C4-O5-Si6-B7 178°; O5-Si6-B7-O8 -1°; Si6-B7-O8-H16 0° | 0.066
- 3: C2-C3-C4-O5 -179°; C3-C4-O5-Si6 -94°; C4-O5-Si6-B7 -178°; O5-Si6-B7-O8 3°; Si6-B7-O8-H16 0° | 0.186
- 4: C2-C3-C4-O5 179°; C3-C4-O5-Si6 96°; C4-O5-Si6-B7 73°; O5-Si6-B7-O8 19°; Si6-B7-O8-H16 1° | 0.271
- 5: C2-C3-C4-O5 180°; C3-C4-O5-Si6 -174°; C4-O5-Si6-B7 178°; O5-Si6-B7-O8 5°; Si6-B7-O8-H16 -180° | 0.273

### N#CCCO[SiH2]C(=O)O

- 1: C2-C3-C4-O5 176°; C3-C4-O5-Si6 119°; C4-O5-Si6-C7 -60°; O5-Si6-C7-O8 9°; Si6-C7-O9-H16 -179° | 0.000
- 2: C2-C3-C4-O5 61°; C3-C4-O5-Si6 118°; C4-O5-Si6-C7 -58°; O5-Si6-C7-O8 13°; Si6-C7-O9-H16 -178° | 0.018
- 3: C2-C3-C4-O5 178°; C3-C4-O5-Si6 -175°; C4-O5-Si6-C7 -62°; O5-Si6-C7-O8 11°; Si6-C7-O9-H16 -178° | 0.031
- 4: C2-C3-C4-O5 -179°; C3-C4-O5-Si6 -176°; C4-O5-Si6-C7 -65°; O5-Si6-C7-O8 -171°; Si6-C7-O9-H16 179° | 0.048
- 5: C2-C3-C4-O5 -63°; C3-C4-O5-Si6 163°; C4-O5-Si6-C7 70°; O5-Si6-C7-O8 168°; Si6-C7-O9-H16 -179° | 0.053

### N#CCCO[SiH2]C=O

- 1: C2-C3-C4-O5 175°; C3-C4-O5-Si6 118°; C4-O5-Si6-C7 -61°; O5-Si6-C7-O8 6° | 0.000
- 2: C2-C3-C4-O5 60°; C3-C4-O5-Si6 118°; C4-O5-Si6-C7 -59°; O5-Si6-C7-O8 9° | 0.017
- 3: C2-C3-C4-O5 -64°; C3-C4-O5-Si6 151°; C4-O5-Si6-C7 63°; O5-Si6-C7-O8 -10° | 0.021
- 4: C2-C3-C4-O5 -73°; C3-C4-O5-Si6 66°; C4-O5-Si6-C7 -86°; O5-Si6-C7-O8 -4° | 0.026
- 5: C2-C3-C4-O5 178°; C3-C4-O5-Si6 -170°; C4-O5-Si6-C7 -64°; O5-Si6-C7-O8 7° | 0.033

### N#CCCO[SiH2]CCO

- 1: C2-C3-C4-O5 64°; C3-C4-O5-Si6 -138°; C4-O5-Si6-C7 87°; O5-Si6-C7-C8 -85°; Si6-C7-C8-O9 53°; hydrogen bond O9-H···N1 2.21 Å | 0.000
- 2: C2-C3-C4-O5 -57°; C3-C4-O5-Si6 -79°; C4-O5-Si6-C7 144°; O5-Si6-C7-C8 -42°; Si6-C7-C8-O9 -54° | 0.070
- 3: C2-C3-C4-O5 62°; C3-C4-O5-Si6 -135°; C4-O5-Si6-C7 70°; O5-Si6-C7-C8 86°; Si6-C7-C8-O9 -48°; hydrogen bond O9-H···N1 2.15 Å | 0.071
- 4: C2-C3-C4-O5 -180°; C3-C4-O5-Si6 175°; C4-O5-Si6-C7 177°; O5-Si6-C7-C8 -47°; Si6-C7-C8-O9 70°; hydrogen bond O9-H···O5 2.05 Å | 0.132
- 5: C2-C3-C4-O5 61°; C3-C4-O5-Si6 -137°; C4-O5-Si6-C7 149°; O5-Si6-C7-C8 -59°; Si6-C7-C8-O9 -177° | 0.145

### N#CCCO[SiH2]c1ccc(Cl)cc1

- 1: C2-C3-C4-O5 64°; C3-C4-O5-Si6 -151°; C4-O5-Si6-C7 53°; O5-Si6-C7-C8 47° | 0.000
- 2: C2-C3-C4-O5 62°; C3-C4-O5-Si6 -125°; C4-O5-Si6-C7 144°; O5-Si6-C7-C8 -66° | 0.025
- 3: C2-C3-C4-O5 179°; C3-C4-O5-Si6 102°; C4-O5-Si6-C7 -58°; O5-Si6-C7-C8 104° | 0.049
- 4: C2-C3-C4-O5 178°; C3-C4-O5-Si6 -180°; C4-O5-Si6-C7 -60°; O5-Si6-C7-C8 109° | 0.050
- 5: C2-C3-C4-O5 -179°; C3-C4-O5-Si6 -174°; C4-O5-Si6-C7 -56°; O5-Si6-C7-C8 117° | 0.050